Reaction thermochemistry (calculated, isolated molecules, 298.15 K, machine-learned potential, ±3 kJ/mol)

| reaction | type | ΔH (kJ/mol) | ΔG (kJ/mol) | log10 K |
| --- | --- | --- | --- | --- |
| CC(C)(CCl)CC=C=O + Cl = CC(C)(C)CC=C=O + ClCl | reverse of the chlorination of a saturated carbon | 122.7 | 119.6 | -20.9 |